# Vibrations, computed (isolated molecules, harmonic)

## Fc1ccc2c(Cl)c[nH]c2c1, C8H5ClFN

Vibrational wavenumbers, cm⁻¹: 104, 160, 198, 260, 319, 350, 414, 429, 439, 483, 529, 600, 626, 628, 754, 769, 790, 816, 819, 847, 960, 968, 1024, 1101, 1132, 1169, 1231, 1266, 1326, 1345, 1370, 1428, 1491, 1544, 1575, 1635, 1679, 3202, 3215, 3221, 3278, 3695
Zero-point energy: 294.2 kJ/mol
Entropy at 298.15 K (vibrations below 60 cm^-1 counted as 60): 381.4 J/(mol K)
Rotational constants (GHz): 2.296, 0.606, 0.479

## CP(C)[C@@H]1C=C[C@H](P(C)C)C=C1, C10H18P2

Vibrational wavenumbers, cm⁻¹: 40, 47, 57, 121, 135, 172, 187, 200, 207, 210, 232, 241, 250, 281, 286, 294, 325, 459, 477, 544, 584, 625, 686, 693, 724, 729, 749, 760, 806, 824, 829, 872, 886, 901, 914, 917, 927, 963, 964, 994, 997, 1000, 1014, 1102, 1164, 1178, 1188, 1226, 1312, 1314, 1327, 1328, 1339, 1353, 1405, 1439, 1462, 1464, 1466, 1470, 1475, 1476, 1481, 1485, 1667, 1715, 2978, 2997, 3019, 3021, 3027, 3030, 3108, 3109, 3115, 3117, 3120, 3126, 3128, 3129, 3153, 3156, 3175, 3177
Zero-point energy: 667.8 kJ/mol
Entropy at 298.15 K (vibrations below 60 cm^-1 counted as 60): 510.5 J/(mol K)
Rotational constants (GHz): 1.363, 0.406, 0.396

## C[S@](=O)CCC(F)(F)F, C4H7F3OS

Vibrational wavenumbers, cm⁻¹: 42, 62, 110, 131, 200, 211, 259, 351, 356, 386, 424, 544, 563, 641, 704, 742, 779, 858, 946, 953, 989, 1081, 1100, 1124, 1182, 1243, 1261, 1302, 1335, 1344, 1417, 1452, 1464, 1476, 1493, 3044, 3053, 3076, 3119, 3139, 3150, 3161
Zero-point energy: 300.7 kJ/mol
Entropy at 298.15 K (vibrations below 60 cm^-1 counted as 60): 416.3 J/(mol K)
Rotational constants (GHz): 3.065, 0.615, 0.582

## COc1cccc(OC(F)(F)F)c1, C8H7F3O2

Vibrational wavenumbers, cm⁻¹: 17, 77, 105, 133, 198, 200, 237, 283, 344, 363, 436, 460, 469, 528, 564, 610, 629, 644, 693, 700, 780, 780, 854, 876, 884, 986, 1006, 1014, 1082, 1110, 1183, 1186, 1193, 1213, 1229, 1255, 1298, 1305, 1333, 1371, 1473, 1500, 1508, 1519, 1535, 1644, 1666, 3025, 3095, 3163, 3198, 3218, 3234, 3248
Zero-point energy: 374.8 kJ/mol
Entropy at 298.15 K (vibrations below 60 cm^-1 counted as 60): 438.5 J/(mol K)
Rotational constants (GHz): 1.734, 0.427, 0.365

## CCOC(=O)c1cccc(NC(C)=O)c1, C11H13NO3

Vibrational wavenumbers, cm⁻¹: 24, 28, 40, 78, 83, 88, 101, 163, 189, 222, 255, 267, 297, 350, 379, 401, 436, 507, 526, 551, 553, 618, 662, 697, 714, 769, 815, 830, 835, 888, 915, 922, 946, 993, 1009, 1013, 1027, 1058, 1071, 1112, 1141, 1152, 1188, 1188, 1246, 1265, 1306, 1320, 1334, 1351, 1403, 1404, 1435, 1451, 1480, 1496, 1498, 1508, 1525, 1528, 1575, 1639, 1661, 1763, 1771, 3052, 3053, 3069, 3112, 3128, 3133, 3142, 3169, 3182, 3195, 3226, 3255, 3636
Zero-point energy: 594.6 kJ/mol
Entropy at 298.15 K (vibrations below 60 cm^-1 counted as 60): 519.8 J/(mol K)
Rotational constants (GHz): 1.851, 0.236, 0.210